Tautomers, calculated (gas phase, 298.15 K, from a machine-learned potential, ±0.4 kcal/mol)

tautomer A	tautomer B	ΔH (A to B) (kcal/mol)	ΔG (A to B) (kcal/mol)	B at equilibrium (%)
CN=c1cnnc[nH]1	CNc1cnncn1	-12.6	-13.1	>99
CN=c1cn[nH]cn1	CNc1cnncn1	-8.0	-7.8	>99